Conformers, calculated (isolated molecules, atoms numbered as in the SMILES, hydrogens last, ±0.4 kJ/mol):

C=CC/C=C/OCF

conformer: shape | relative energy (kJ/mol)
1: C1-C2-C3-C4 120°; C2-C3-C4-C5 121°; C4-C5-O6-C7 -12°; C5-O6-C7-F8 75° | 0.00
2: C1-C2-C3-C4 -10°; C2-C3-C4-C5 114°; C4-C5-O6-C7 12°; C5-O6-C7-F8 -75° | 0.41
3: C1-C2-C3-C4 -118°; C2-C3-C4-C5 14°; C4-C5-O6-C7 -14°; C5-O6-C7-F8 75° | 1.76
4: C1-C2-C3-C4 119°; C2-C3-C4-C5 118°; C4-C5-O6-C7 170°; C5-O6-C7-F8 -73° | 2.38
5: C1-C2-C3-C4 118°; C2-C3-C4-C5 116°; C4-C5-O6-C7 -170°; C5-O6-C7-F8 74° | 2.46

C=CC/C=C/OCOc1ccccc1

1: C1-C2-C3-C4 10°; C2-C3-C4-C5 -115°; C4-C5-O6-C7 -9°; C5-O6-C7-O8 71°; O6-C7-O8-C9 73° | 0.00
2: C1-C2-C3-C4 118°; C2-C3-C4-C5 -14°; C4-C5-O6-C7 -9°; C5-O6-C7-O8 71°; O6-C7-O8-C9 72° | 1.60
3: C1-C2-C3-C4 -119°; C2-C3-C4-C5 -119°; C4-C5-O6-C7 -169°; C5-O6-C7-O8 66°; O6-C7-O8-C9 73° | 1.65
4: C1-C2-C3-C4 117°; C2-C3-C4-C5 116°; C4-C5-O6-C7 -166°; C5-O6-C7-O8 65°; O6-C7-O8-C9 73° | 1.89
5: C1-C2-C3-C4 -123°; C2-C3-C4-C5 119°; C4-C5-O6-C7 -9°; C5-O6-C7-O8 71°; O6-C7-O8-C9 73° | 1.94

C=CC/C=C\OCOc1ccccc1

1: C1-C2-C3-C4 -116°; C2-C3-C4-C5 123°; C4-C5-O6-C7 -136°; C5-O6-C7-O8 68°; O6-C7-O8-C9 68° | 0.00
2: C1-C2-C3-C4 -12°; C2-C3-C4-C5 92°; C4-C5-O6-C7 -163°; C5-O6-C7-O8 63°; O6-C7-O8-C9 73° | 1.26
3: C1-C2-C3-C4 119°; C2-C3-C4-C5 117°; C4-C5-O6-C7 -174°; C5-O6-C7-O8 -64°; O6-C7-O8-C9 -73° | 3.28
4: C1-C2-C3-C4 123°; C2-C3-C4-C5 -121°; C4-C5-O6-C7 169°; C5-O6-C7-O8 64°; O6-C7-O8-C9 73° | 5.44

C=CC/C=C/OC[Si](C)(C)C

1: C1-C2-C3-C4 117°; C2-C3-C4-C5 118°; C4-C5-O6-C7 1°; C5-O6-C7-Si8 180°; O6-C7-Si8-C9 60° | 0.00
2: C1-C2-C3-C4 -10°; C2-C3-C4-C5 116°; C4-C5-O6-C7 0°; C5-O6-C7-Si8 -180°; O6-C7-Si8-C9 180° | 0.56
3: C1-C2-C3-C4 118°; C2-C3-C4-C5 -13°; C4-C5-O6-C7 1°; C5-O6-C7-Si8 180°; O6-C7-Si8-C9 -178° | 2.97
4: C1-C2-C3-C4 117°; C2-C3-C4-C5 117°; C4-C5-O6-C7 5°; C5-O6-C7-Si8 76°; O6-C7-Si8-C9 17° | 7.20
5: C1-C2-C3-C4 117°; C2-C3-C4-C5 117°; C4-C5-O6-C7 0°; C5-O6-C7-Si8 90°; O6-C7-Si8-C9 174° | 7.29

C=CC/C=C\OC[Si](C)(C)C

1: C1-C2-C3-C4 119°; C2-C3-C4-C5 112°; C4-C5-O6-C7 -169°; C5-O6-C7-Si8 -179°; O6-C7-Si8-C9 62° | 0.00
2: C1-C2-C3-C4 118°; C2-C3-C4-C5 120°; C4-C5-O6-C7 166°; C5-O6-C7-Si8 180°; O6-C7-Si8-C9 177° | 0.10
3: C1-C2-C3-C4 7°; C2-C3-C4-C5 -115°; C4-C5-O6-C7 -174°; C5-O6-C7-Si8 -180°; O6-C7-Si8-C9 -58° | 0.33
4: C1-C2-C3-C4 9°; C2-C3-C4-C5 -119°; C4-C5-O6-C7 167°; C5-O6-C7-Si8 179°; O6-C7-Si8-C9 179° | 0.36
5: C1-C2-C3-C4 8°; C2-C3-C4-C5 -112°; C4-C5-O6-C7 165°; C5-O6-C7-Si8 179°; O6-C7-Si8-C9 -62° | 0.42

C=CC/C=C/OCc1ccc(C#N)cc1

1: C1-C2-C3-C4 -9°; C2-C3-C4-C5 116°; C4-C5-O6-C7 1°; C5-O6-C7-C8 71°; O6-C7-C8-C9 30° | 0.00
2: C1-C2-C3-C4 117°; C2-C3-C4-C5 118°; C4-C5-O6-C7 0°; C5-O6-C7-C8 73°; O6-C7-C8-C9 31° | 2.87
3: C1-C2-C3-C4 10°; C2-C3-C4-C5 -117°; C4-C5-O6-C7 -3°; C5-O6-C7-C8 74°; O6-C7-C8-C9 27° | 3.71
4: C1-C2-C3-C4 -117°; C2-C3-C4-C5 -117°; C4-C5-O6-C7 0°; C5-O6-C7-C8 179°; O6-C7-C8-C9 90° | 5.20
5: C1-C2-C3-C4 -9°; C2-C3-C4-C5 116°; C4-C5-O6-C7 0°; C5-O6-C7-C8 -180°; O6-C7-C8-C9 86° | 5.88